**Heats of reaction, calculated (isolated molecules, 298.15 K, ±0.03 eV)**

reaction: type | ΔH (eV)
- CS(=O)(=O)c1ccc(CN)o1 + nitric acid, O[N+](=O)[O-] -> CS(=O)(=O)c1cc([N+](=O)[O-])c(CN)o1 + water, O: nitration of the aromatic ring with nitric acid | -1.114
- CS(=O)(=O)c1ccc(CN)o1 + chlorine, ClCl -> CS(=O)(=O)c1cc(Cl)c(CN)o1 + hydrogen chloride, Cl: chlorination of the aromatic ring | -1.114